Calculated conformers (isolated molecules, atoms numbered as in the SMILES, hydrogens last, ±0.4 kJ/mol)

C[C@H]1Nc2ncc(S)nc2[C@H]2CC[C@@H]12

conformer: shape, ΔE (kJ/mol)
1: C6-C7-S8-H21 179°, 0.00
2: C6-C7-S8-H21 0°, 2.24
3: C6-C7-S8-H21 -178°, 17.55

C[C@H]1Nc2ncc(S)nc2[C@@H]2CC[C@H]12

1: C6-C7-S8-H21 -180°, 0.00
2: C6-C7-S8-H21 178°, 0.04
3: C6-C7-S8-H21 0°, 2.26